Calculated positions (Å), relaxed molecules. Atoms in no particular order

H1: at (3.434, -1.771, 1.415)
H2: at (0.257, -1.594, -0.894)
C3: at (-0.688, 2.040, -0.028)
C4: at (1.409, -2.591, 1.391)
C5: at (0.870, 0.191, 0.137)
H6: at (-1.880, -0.661, -1.664)
H7: at (1.193, 2.135, 0.989)
C8: at (-1.215, -0.047, -1.070)
C9: at (0.518, 1.517, 0.412)
Br10: at (1.541, -4.039, 0.066)
H11: at (0.388, -2.231, 1.329)
C12: at (2.416, -1.537, 1.130)
H13: at (2.988, 0.377, 0.570)
H14: at (-2.680, 2.498, -2.146)
H15: at (-0.944, 3.064, 0.208)
H16: at (-3.554, 1.071, -1.597)
C17: at (-2.862, 1.852, -1.286)
C18: at (2.161, -0.323, 0.619)
H19: at (1.580, -3.088, 2.339)
C20: at (-1.576, 1.266, -0.778)
C21: at (-0.011, -0.581, -0.623)
H22: at (-3.348, 2.454, -0.520)

Bonds of each atom but hydrogen, with their lengths:
C3: C9 1.386, H15 1.082, C20 1.396
C4: Br10 1.967, H11 1.084, C12 1.481, H19 1.084
C5: C9 1.399, C18 1.471, C21 1.396
C8: H6 1.083, C20 1.393, C21 1.391
C9: C3 1.386, C5 1.399, H7 1.082
Br10: C4 1.967
C12: H1 1.083, C4 1.481, C18 1.342
C17: H14 1.091, H16 1.089, C20 1.502, H22 1.089
C18: C5 1.471, C12 1.342, H13 1.085
C20: C3 1.396, C8 1.393, C17 1.502
C21: H2 1.082, C5 1.396, C8 1.391

Double bond: C12=C18
Aromatic bonds: C3:C9, C3:C20, C5:C9, C5:C21, C8:C20, C8:C21

SMILES: Cc1ccc(/C=C\CBr)cc1

Atoms in the order of the SMILES: C17, C20, C3, C9, C5, C18, C12, C4, Br10, C21, C8

---

N1: at (-0.801, 1.574, -2.250)
C2: at (0.652, -0.400, 1.996)
O3: at (1.969, -0.365, 1.471)
C4: at (-0.178, 0.992, 0.047)
O5: at (-0.782, -1.324, -2.571)
O6: at (-1.282, 1.245, -3.309)
C7: at (-0.317, -0.311, 0.837)
H8: at (-1.331, -0.366, 1.237)
O9: at (-0.386, 2.677, -1.935)
N10: at (-0.731, 0.607, -1.247)
H11: at (0.484, 0.438, 2.678)
H12: at (-0.683, -2.315, -0.030)
C13: at (-0.134, -1.396, -0.221)
C14: at (-0.594, -0.778, -1.524)
H15: at (-0.748, 1.814, 0.469)
H16: at (0.865, 1.292, -0.052)
H17: at (0.477, -1.329, 2.546)
H18: at (0.923, -1.641, -0.340)
H19: at (2.593, -0.414, 2.196)

Bonds of each atom but hydrogen, with their lengths:
N1: O6 1.209, O9 1.220, N10 1.395
C2: O3 1.418, C7 1.513, H11 1.093, H17 1.094
O3: C2 1.418, H19 0.958
C4: C7 1.530, N10 1.459, H15 1.086, H16 1.090
O5: C14 1.196
O6: N1 1.209
C7: C2 1.513, C4 1.530, H8 1.091, C13 1.526
O9: N1 1.220
N10: N1 1.395, C4 1.459, C14 1.419
C13: C7 1.526, H12 1.087, C14 1.514, H18 1.092
C14: O5 1.196, N10 1.419, C13 1.514

Double bonds: N1=O9, O5=C14

SMILES: O=C1C[C@@H](CO)CN1[N+](=O)[O-]

Atoms in the order of the SMILES: O5, C14, C13, C7, C2, O3, C4, N10, N1, O9, O6